Calculated geometry and vibrations (gas phase, Å, at the energy minimum)

CCO[C@H]1CCCN[C@H]1SC[C@@H]1C[C@@](C#N)(OCC)CCN1, C16H29N3O2S

51
CCO[C@H]1CCCN[C@H]1SC[C@@H]1C[C@@](C#N)(OCC)CCN1 C16H29N3O2S
H -0.8402 3.0325 -3.9998
C 0.6289 0.9167 -3.0867
H -3.8302 2.5226 -4.3650
H 4.0662 -0.3633 2.7045
H -3.1251 3.6155 -3.1692
H 1.3188 0.0769 -3.1762
C 3.2532 -0.0227 2.0619
H 3.6983 0.3142 1.1264
C -0.9274 -0.3990 -4.4670
O 0.4311 -2.3868 2.6435
H -2.1522 -0.8510 -2.0871
S -1.2956 0.0006 2.0925
H 1.8184 -1.0273 0.7934
H 2.7947 -2.1286 1.7586
H -1.5591 1.9041 -5.1627
H 0.8376 1.6068 -3.9037
C -0.2918 -2.7798 3.7996
H -1.5345 1.0267 -0.6263
C 0.8180 1.5796 -1.7326
C -0.8418 0.1759 -0.6987
H 1.6858 -1.2862 3.8172
H -0.4740 -1.4289 -2.0788
C -0.7989 0.3713 -3.2047
H 0.0882 0.3150 3.8791
H -1.6909 -4.3258 4.3015
C 2.2778 -1.1702 1.7699
C 1.1978 -1.2241 2.8337
C -1.1085 -0.5428 -2.0182
H 1.8485 1.9206 -1.6358
N 0.5473 0.6075 -0.6852
C 0.3525 0.0879 2.8366
O -1.7855 1.3853 -3.1726
C -1.1210 -0.7696 0.4580
H -0.9193 -1.9558 4.1497
C 2.5274 1.1418 2.7408
C -2.9819 3.1692 -4.1515
H -2.9525 3.9652 -4.8940
C -1.1469 -3.9653 3.4297
H -2.0952 -1.2378 0.3058
H 0.6999 2.0507 2.4870
H 0.1645 2.4619 -1.6657
H -0.3807 -1.5648 0.5146
H 0.4175 -3.0354 4.5957
C -1.6969 2.3794 -4.1867
H 2.5685 1.0325 3.8336
H 0.7790 0.9884 0.2306
H -0.5291 -4.7741 3.0442
H -1.8665 -3.6822 2.6637
N 1.1466 1.1724 2.2578
H 3.0002 2.0911 2.4952
N -1.0210 -0.9910 -5.4566

Frequencies (harmonic, cm-1): 26, 33, 36, 52, 58, 77, 91, 103, 112, 125, 141, 142, 164, 181, 203, 217, 228, 249, 255, 264, 272, 287, 310, 323, 348, 368, 392, 414, 424, 434, 444, 476, 512, 525, 561, 594, 606, 622, 629, 695, 737, 764, 794, 813, 823, 830, 840, 846, 886, 909, 915, 925, 936, 946, 977, 979, 1006, 1016, 1020, 1054, 1074, 1084, 1098, 1101, 1118, 1132, 1138, 1139, 1145, 1152, 1164, 1165, 1178, 1187, 1189, 1191, 1199, 1218, 1254, 1266, 1272, 1290, 1294, 1304, 1310, 1312, 1319, 1324, 1331, 1343, 1366, 1367, 1376, 1380, 1399, 1400, 1402, 1406, 1413, 1424, 1436, 1451, 1458, 1463, 1469, 1487, 1492, 1493, 1493, 1504, 1507, 1509, 1515, 1521, 1524, 1533, 1555, 2278, 2945, 2954, 2959, 2966, 2967, 2990, 3010, 3044, 3048, 3049, 3049, 3050, 3052, 3055, 3060, 3070, 3083, 3088, 3100, 3107, 3111, 3123, 3128, 3131, 3132, 3133, 3138, 3409, 3528
Zero-point energy: 282.2 kcal/mol
Entropy at 298.15 K (vibrations below 60 cm^-1 counted as 60): 673.0 J/(mol K)
Rotational constants (GHz): 0.437, 0.133, 0.124

CCO[C@H]1CCCN[C@@H]1SC[C@H]1C[C@@](C#N)(OCC)CCN1, C16H29N3O2S

51
CCO[C@H]1CCCN[C@@H]1SC[C@H]1C[C@@](C#N)(OCC)CCN1 C16H29N3O2S
H 1.1853 2.7937 -3.0502
C -1.3002 -1.5610 0.1679
N 2.6448 1.4714 0.9451
H 2.7405 -1.5709 0.3882
H 1.7505 2.8628 3.7539
H -0.9582 1.9994 0.4230
H -0.6350 3.4500 -1.5304
C -1.1689 0.3161 -2.4410
C 0.7280 2.4967 3.6853
H -1.1914 -2.0898 -0.7781
N 0.8851 -2.4516 0.6622
H 0.8330 3.1147 -0.5865
S -2.4921 -0.2083 -0.0062
C 0.5970 1.1356 4.3389
O -2.2625 -0.0994 -3.2372
C 0.0686 2.6635 -1.2177
H -0.5132 -0.5250 -2.1963
H -0.4165 0.7472 4.2169
H -0.5383 0.3400 2.0274
C 0.6908 2.0325 -2.4466
C 0.0914 -1.2251 0.6880
C 1.4788 -0.2739 2.5572
C 2.3116 -1.5554 2.5024
H -2.6945 -1.8640 -2.2447
C 0.0603 -0.5676 2.0676
O 1.5484 0.1678 3.8986
H 2.7863 -3.1560 1.1404
C -1.4817 -2.2973 -3.9873
C -2.5403 -1.4914 -3.2595
H -0.4006 -1.2488 2.7902
H 0.0697 3.1995 4.1959
H 0.4476 -3.1429 1.2638
H 0.7923 1.2135 5.4061
C -0.3892 1.3356 -3.2609
H -0.5163 -2.2534 -3.4838
H -1.7988 -2.2452 0.8611
H -3.4921 -1.5737 -3.7815
H 1.8938 -2.2245 3.2571
C -1.6753 0.9496 -1.1406
H -1.1091 2.0710 -3.6306
C 2.2483 -2.2094 1.1249
H -2.4927 1.6296 -1.4251
C 2.1203 0.7258 1.6574
N -0.5883 1.6177 -0.4381
H 0.4468 2.4771 2.6337
H 1.4528 1.3192 -2.1249
H -1.3574 -1.9301 -5.0046
H 0.5587 -0.5244 -0.0057
H 0.0261 0.8285 -4.1324
H -1.7828 -3.3441 -4.0305
H 3.3386 -1.3255 2.7870

Frequencies (harmonic, cm-1): 8, 20, 42, 47, 67, 85, 94, 117, 120, 123, 138, 161, 192, 196, 212, 219, 230, 251, 276, 301, 309, 321, 332, 334, 357, 381, 387, 427, 437, 443, 456, 462, 486, 493, 503, 556, 568, 594, 636, 697, 746, 781, 795, 802, 806, 820, 837, 848, 866, 883, 883, 908, 913, 938, 968, 982, 986, 997, 1003, 1031, 1056, 1069, 1080, 1103, 1104, 1115, 1121, 1133, 1137, 1156, 1158, 1159, 1171, 1184, 1194, 1197, 1211, 1225, 1238, 1258, 1267, 1281, 1291, 1296, 1311, 1316, 1324, 1329, 1339, 1343, 1359, 1370, 1375, 1380, 1388, 1392, 1402, 1403, 1410, 1415, 1417, 1425, 1471, 1472, 1475, 1489, 1490, 1494, 1495, 1497, 1498, 1501, 1503, 1505, 1509, 1522, 1526, 2275, 2945, 2956, 3026, 3028, 3030, 3036, 3041, 3041, 3042, 3045, 3045, 3048, 3048, 3075, 3088, 3094, 3096, 3097, 3100, 3101, 3104, 3108, 3116, 3120, 3124, 3128, 3137, 3475, 3520
Zero-point energy: 282.1 kcal/mol
Entropy at 298.15 K (vibrations below 60 cm^-1 counted as 60): 662.3 J/(mol K)
Rotational constants (GHz): 0.406, 0.177, 0.159

CC(=O)N[C@H]1C[C@@H]([N+](=O)[O-])CCC1=O, C8H12N2O4

26
CC(=O)N[C@H]1C[C@@H]([N+](=O)[O-])CCC1=O C8H12N2O4
C -0.1241 0.9155 0.1812
N -1.9286 2.5095 0.7190
C -1.5739 1.0540 0.6138
C -0.7160 -1.2622 -0.8691
H 0.5468 1.3875 0.8970
C 2.6305 -0.6200 0.4983
H 1.7067 -1.2523 -1.2438
H 4.4937 -1.6191 0.6463
C 3.9954 -0.9472 -0.0475
N 1.5915 -0.7732 -0.3655
O -0.3258 -1.8690 -1.8415
H -2.3635 -1.6036 0.4182
H -1.7256 0.6650 1.6187
H 0.1219 -1.0176 1.0755
H -3.5532 0.5087 -0.0515
H 4.5755 -0.0282 -0.0958
C -2.1744 -1.0883 -0.5275
C 0.2436 -0.5722 0.0816
H -2.4172 0.9018 -1.3410
O -2.3712 2.9055 1.7853
H -2.7736 -1.5598 -1.3021
C -2.5206 0.3965 -0.3800
O -1.7662 3.1957 -0.2782
H 3.9611 -1.3989 -1.0359
H 0.0091 1.3888 -0.7922
O 2.4581 -0.2168 1.6367

Frequencies (harmonic, cm-1): 24, 35, 56, 71, 88, 97, 160, 183, 194, 272, 294, 321, 358, 388, 437, 488, 501, 552, 591, 636, 652, 692, 734, 770, 794, 846, 912, 940, 955, 993, 1010, 1019, 1062, 1064, 1098, 1124, 1141, 1176, 1210, 1242, 1264, 1281, 1294, 1322, 1350, 1355, 1382, 1387, 1397, 1410, 1417, 1480, 1481, 1493, 1500, 1516, 1539, 1614, 1739, 1780, 3017, 3041, 3060, 3061, 3065, 3102, 3117, 3130, 3132, 3144, 3154, 3612
Zero-point energy: 131.3 kcal/mol
Entropy at 298.15 K (vibrations below 60 cm^-1 counted as 60): 496.5 J/(mol K)
Rotational constants (GHz): 1.018, 0.434, 0.337

C1C[C@H]2OCNC[C@H]2O1, C6H11NO2

20
C1C[C@H]2OCNC[C@H]2O1 C6H11NO2
H 0.5102 -1.7283 -1.7816
O 1.3251 0.9769 -0.0216
H 1.6693 1.9153 1.7813
H 0.9467 -0.2486 2.5416
H 1.7555 -1.0449 0.1289
C -1.7145 -0.4174 -1.0519
H -0.6278 0.5713 2.5866
N -0.7053 -0.0598 -2.0031
H -1.8294 -1.5072 -1.0678
H 1.3566 -0.2635 -2.2761
O -1.4301 0.0062 0.2774
C 0.8380 1.4789 1.2298
H -0.6143 0.9487 -2.0248
H -2.6582 0.0527 -1.3103
H -0.3978 -1.6218 1.0357
C 0.2069 0.2897 1.9495
C -0.2365 -0.5685 0.7832
C 0.5729 -0.6483 -1.6263
C 0.9351 -0.3837 -0.1774
H 0.0976 2.2523 1.0269

Frequencies (harmonic, cm-1): 118, 158, 192, 315, 356, 397, 441, 565, 658, 694, 788, 831, 847, 879, 883, 917, 947, 986, 1010, 1038, 1058, 1086, 1109, 1147, 1180, 1195, 1223, 1236, 1282, 1306, 1330, 1343, 1358, 1364, 1379, 1397, 1402, 1419, 1480, 1485, 1505, 1510, 1533, 2987, 3007, 3021, 3041, 3055, 3070, 3101, 3111, 3137, 3138, 3523
Zero-point energy: 110.8 kcal/mol
Entropy at 298.15 K (vibrations below 60 cm^-1 counted as 60): 352.5 J/(mol K)
Rotational constants (GHz): 2.889, 1.677, 1.330

NC(=O)/C=C/C=N/Oc1ccccc1, C10H10N2O2

24
NC(=O)/C=C/C=N/Oc1ccccc1 C10H10N2O2
H -4.8758 -2.4525 -2.7488
C 4.0803 1.6551 2.1871
H -6.0823 -1.2151 -2.8509
C -0.8123 -0.8042 -0.5908
H 4.8537 2.2253 2.6800
H -2.7753 -2.1692 -1.8068
N -0.0167 0.0178 -0.0110
C 1.8705 1.5404 1.2012
H 3.4153 -1.4725 1.0329
C 4.2770 0.3079 1.8975
H -0.5127 -1.8329 -0.7735
H 0.9390 2.0069 0.9288
N -5.1642 -1.5101 -2.5756
H -2.3801 0.6943 -0.7899
H 2.7173 3.3050 2.0565
C 2.0890 0.1986 0.9235
C -2.1187 -0.3364 -0.9918
O -4.6881 0.5452 -1.7648
O 1.1740 -0.6250 0.2989
C 3.2832 -0.4257 1.2657
H 5.2056 -0.1760 2.1644
C -4.3476 -0.6034 -1.9748
C 2.8799 2.2594 1.8367
C -3.0110 -1.1328 -1.5945

Frequencies (harmonic, cm-1): 17, 28, 40, 50, 93, 121, 150, 224, 225, 240, 302, 364, 417, 443, 450, 510, 564, 578, 619, 624, 669, 701, 726, 764, 840, 852, 865, 912, 921, 964, 982, 999, 1002, 1011, 1019, 1045, 1085, 1099, 1170, 1175, 1187, 1232, 1252, 1306, 1323, 1349, 1362, 1400, 1493, 1527, 1624, 1632, 1644, 1655, 1689, 1763, 3131, 3162, 3186, 3193, 3196, 3205, 3213, 3246, 3616, 3758
Zero-point energy: 116.1 kcal/mol
Entropy at 298.15 K (vibrations below 60 cm^-1 counted as 60): 491.1 J/(mol K)
Rotational constants (GHz): 3.119, 0.197, 0.185

NC(=O)/C=C/C=N\Oc1ccccc1, C10H10N2O2

24
NC(=O)/C=C/C=N\Oc1ccccc1 C10H10N2O2
O -0.8346 3.2043 -2.8114
C 1.1289 -3.6696 1.8917
N -0.2508 0.1521 1.3327
H -1.9741 5.5491 -1.0244
H 0.3000 -1.8073 2.6002
H -1.0071 1.8973 1.8866
C 0.6283 -1.8063 0.4828
O 0.1772 -0.5322 0.2029
H 1.9479 -5.3991 0.9186
C -0.6639 1.3305 1.0301
C 1.5492 -3.8051 -0.4680
H 1.0434 -2.0388 -1.6002
C 1.0745 -2.5115 -0.6292
H 1.1476 -4.1161 2.8759
C 0.6488 -2.3697 1.7507
C -0.7099 1.9405 -0.2848
N -1.6900 5.0636 -1.8520
C 1.5785 -4.3917 0.7940
C -1.2062 3.7931 -1.8149
H -0.3643 1.3843 -1.1438
C -1.1726 3.1852 -0.4566
H -1.5261 3.7671 0.3873
H 1.8970 -4.3544 -1.3312
H -1.7218 5.5349 -2.7369

Frequencies (harmonic, cm-1): 19, 31, 52, 68, 92, 151, 156, 166, 213, 238, 335, 417, 431, 450, 486, 510, 566, 578, 621, 642, 702, 710, 730, 765, 841, 866, 873, 913, 922, 931, 968, 983, 999, 1013, 1018, 1045, 1082, 1099, 1161, 1170, 1182, 1229, 1261, 1311, 1331, 1343, 1350, 1392, 1492, 1527, 1626, 1633, 1645, 1657, 1686, 1765, 3157, 3178, 3185, 3193, 3204, 3213, 3222, 3246, 3615, 3756
Zero-point energy: 116.4 kcal/mol
Entropy at 298.15 K (vibrations below 60 cm^-1 counted as 60): 488.3 J/(mol K)
Rotational constants (GHz): 2.343, 0.232, 0.211